Computed conformers (isolated molecules, atoms numbered as in the SMILES, hydrogens last, from a machine-learned potential, ±0.4 kJ/mol):

C=C[C@@H]1C[C@H](C(N)=O)OC1=O

conformer: shape | ΔE (kJ/mol)
- 1: C1-C2-C3-C4 -2°; C4-C5-C6-N7 -131°; C5-C6-N7-H19 5° | 0.00
- 2: C1-C2-C3-C4 -17°; C4-C5-C6-N7 -113°; C5-C6-N7-H19 -6° | 0.28
- 3: C1-C2-C3-C4 -119°; C4-C5-C6-N7 -112°; C5-C6-N7-H19 -8° | 2.16
- 4: C1-C2-C3-C4 117°; C4-C5-C6-N7 -112°; C5-C6-N7-H19 -179° | 5.80

C=C[C@@H]1C[C@@H](C)C(=O)O1

- 1: C1-C2-C3-C4 114° | 0.00
- 2: C1-C2-C3-C4 -116° | 4.20
- 3: C1-C2-C3-C4 -122° | 4.25
- 4: C1-C2-C3-C4 -17° | 5.82
- 5: C1-C2-C3-C4 -17° | 8.43

C=C[C@@H]1C[C@H](C2CC2)C(=O)O1

- 1: C1-C2-C3-C4 -119°; C4-C5-C6-C7 86° | 0.00
- 2: C1-C2-C3-C4 113°; C4-C5-C6-C7 87° | 0.88
- 3: C1-C2-C3-C4 -117°; C4-C5-C6-C7 34° | 1.86
- 4: C1-C2-C3-C4 117°; C4-C5-C6-C7 163° | 2.11
- 5: C1-C2-C3-C4 115°; C4-C5-C6-C7 -39° | 2.72

C=C[C@@H]1C[C@@H](C2CC2)OC1=O

- 1: C1-C2-C3-C4 -16°; C4-C5-C6-C7 85° | 0.00
- 2: C1-C2-C3-C4 -17°; C4-C5-C6-C7 -163° | 0.38
- 3: C1-C2-C3-C4 -5°; C4-C5-C6-C7 -90° | 1.22
- 4: C1-C2-C3-C4 -4°; C4-C5-C6-C7 80° | 2.59
- 5: C1-C2-C3-C4 -130°; C4-C5-C6-C7 -90° | 3.38

C=C[C@@H]1C[C@H](C2CC2)OC1=O

- 1: C1-C2-C3-C4 -17°; C4-C5-C6-C7 159° | 0.00
- 2: C1-C2-C3-C4 -15°; C4-C5-C6-C7 -80° | 1.05
- 3: C1-C2-C3-C4 -120°; C4-C5-C6-C7 159° | 2.01
- 4: C1-C2-C3-C4 -119°; C4-C5-C6-C7 -151° | 2.95
- 5: C1-C2-C3-C4 -16°; C4-C5-C6-C7 29° | 4.21

C=C[C@@H]1C[C@@H](C=O)C(=O)O1

- 1: C1-C2-C3-C4 113°; C4-C5-C6-O7 -11° | 0.00
- 2: C1-C2-C3-C4 -118°; C4-C5-C6-O7 -3° | 0.32
- 3: C1-C2-C3-C4 115°; C4-C5-C6-O7 -4° | 1.32
- 4: C1-C2-C3-C4 -123°; C4-C5-C6-O7 -9° | 4.59
- 5: C1-C2-C3-C4 -15°; C4-C5-C6-O7 -10° | 5.65